Molecules relaxed and distorted, computed positions (Å). Atoms in the order of the SMILES, hydrogens last

# N#C/C=N/C(=O)CCc1ccccc1

1.843 eV higher:
| atom | x (Å) | y (Å) | z (Å) |
| --- | --- | --- | --- |
| N1 | -2.231 | 2.594 | 3.189 |
| C2 | -1.367 | 1.657 | 2.641 |
| C3 | -0.525 | 0.656 | 2.028 |
| N4 | 0.731 | 0.693 | 2.212 |
| C5 | 1.520 | -0.314 | 1.603 |
| O6 | 1.548 | -1.441 | 2.027 |
| C7 | 2.339 | 0.169 | 0.428 |
| C8 | 1.893 | -0.579 | -0.837 |
| C9 | 0.411 | -0.430 | -1.061 |
| C10 | -0.129 | 0.800 | -1.442 |
| C11 | -1.504 | 0.970 | -1.551 |
| C12 | -2.362 | -0.095 | -1.285 |
| C13 | -1.834 | -1.328 | -0.920 |
| C14 | -0.455 | -1.491 | -0.806 |
| H15 | -1.031 | -0.087 | 1.413 |
| H16 | 3.388 | -0.038 | 0.638 |
| H17 | 2.212 | 1.243 | 0.308 |
| H18 | 2.143 | -1.633 | -0.731 |
| H19 | 2.452 | -0.188 | -1.689 |
| H20 | 0.531 | 1.634 | -1.646 |
| H21 | -1.907 | 1.930 | -1.841 |
| H22 | -3.431 | 0.037 | -1.368 |
| H23 | -2.492 | -2.161 | -0.718 |
| H24 | -0.047 | -2.445 | -0.499 |

Relaxed:
| atom | x (Å) | y (Å) | z (Å) |
| --- | --- | --- | --- |
| N1 | -2.088 | 2.438 | 3.098 |
| C2 | -1.367 | 1.657 | 2.641 |
| C3 | -0.525 | 0.656 | 2.028 |
| N4 | 0.731 | 0.693 | 2.212 |
| C5 | 1.520 | -0.314 | 1.603 |
| O6 | 1.548 | -1.441 | 2.027 |
| C7 | 2.339 | 0.169 | 0.428 |
| C8 | 1.893 | -0.579 | -0.837 |
| C9 | 0.411 | -0.430 | -1.061 |
| C10 | -0.129 | 0.800 | -1.442 |
| C11 | -1.504 | 0.970 | -1.551 |
| C12 | -2.362 | -0.095 | -1.285 |
| C13 | -1.834 | -1.328 | -0.920 |
| C14 | -0.455 | -1.491 | -0.806 |
| H15 | -1.031 | -0.087 | 1.413 |
| H16 | 3.388 | -0.038 | 0.638 |
| H17 | 2.212 | 1.243 | 0.308 |
| H18 | 2.143 | -1.633 | -0.731 |
| H19 | 2.452 | -0.188 | -1.689 |
| H20 | 0.531 | 1.634 | -1.646 |
| H21 | -1.907 | 1.930 | -1.841 |
| H22 | -3.431 | 0.037 | -1.368 |
| H23 | -2.492 | -2.161 | -0.718 |
| H24 | -0.047 | -2.445 | -0.499 |

# OOc1ccccn1

Relaxed:
| atom | x (Å) | y (Å) | z (Å) |
| --- | --- | --- | --- |
| O1 | 1.196 | -1.713 | -2.314 |
| O2 | 1.453 | -0.410 | -1.751 |
| C3 | 0.617 | -0.145 | -0.723 |
| C4 | 0.776 | 1.095 | -0.090 |
| C5 | -0.078 | 1.372 | 0.953 |
| C6 | -1.042 | 0.428 | 1.331 |
| C7 | -1.099 | -0.759 | 0.636 |
| N8 | -0.276 | -1.049 | -0.388 |
| H9 | 0.456 | -2.012 | -1.741 |
| H10 | 1.538 | 1.782 | -0.424 |
| H11 | -0.001 | 2.314 | 1.477 |
| H12 | -1.723 | 0.618 | 2.145 |
| H13 | -1.821 | -1.524 | 0.889 |

0.558 eV higher:
| atom | x (Å) | y (Å) | z (Å) |
| --- | --- | --- | --- |
| O1 | 1.196 | -1.713 | -2.314 |
| O2 | 1.453 | -0.410 | -1.751 |
| C3 | 0.617 | -0.145 | -0.723 |
| C4 | 0.776 | 1.095 | -0.090 |
| C5 | -0.078 | 1.372 | 0.953 |
| C6 | -1.042 | 0.428 | 1.331 |
| C7 | -1.099 | -0.759 | 0.636 |
| N8 | -0.276 | -1.049 | -0.388 |
| H9 | 0.456 | -2.012 | -1.741 |
| H10 | 1.538 | 1.782 | -0.424 |
| H11 | -0.001 | 2.314 | 1.477 |
| H12 | -1.860 | 0.656 | 2.307 |
| H13 | -1.821 | -1.524 | 0.889 |